Proton affinities, computed (gas phase, 298.15 K, machine-learned potential, ±0.5 kcal/mol):

COCNC(=O)C(N)C#N

ion formed	atom	proton affinity (kcal/mol)
COCNC(=O)C([NH3+])C#N	N	208.6
COCNC(=[OH+])C(N)C#N	O	208.4
COCNC(=O)C(N)C#[NH+]	N	191.2

COCNC(=O)C(N)C(=O)O

ion formed	atom	proton affinity (kcal/mol)
COCNC(=O)C([NH3+])C(=O)O	N	215.5
COCNC(=[OH+])C(N)C(=O)O	O	212.3

COCNC(=O)C(N)C(=O)OC

ion formed	atom	proton affinity (kcal/mol)
COCNC(=O)C([NH3+])C(=O)OC	N	222.9
COCNC(=[OH+])C(N)C(=O)OC	O	219.0

COCNC(=O)C(N)C(C)(C)C

ion formed	atom	proton affinity (kcal/mol)
COCNC(=O)C([NH3+])C(C)(C)C	N	225.3
COCNC(=[OH+])C(N)C(C)(C)C	O	221.4